Calculated positions (Å) and forces (eV/Å, ±0.009), a distorted molecule. Atoms in the order of the SMILES, hydrogens last

C=C/C=C/C=C\C(=C)C

Energy above the relaxed shape: 5.009 eV

atom x y z Fx Fy Fz
C1 4.294 -0.387 1.273 -1.391 -2.762 -3.594
C2 2.993 -0.074 1.054 0.041 2.594 3.326
C3 2.016 -0.683 0.176 4.450 -0.370 0.926
C4 0.794 -0.397 0.017 -6.280 6.495 1.335
C5 -0.165 -0.742 -1.034 3.422 -4.043 0.111
C6 -1.450 -0.529 -1.239 -1.918 -0.436 0.149
C7 -2.214 0.434 -0.432 -10.198 -9.194 -14.980
C8 -3.596 0.429 -1.165 2.384 3.757 6.428
C9 -1.946 1.178 0.537 -0.754 9.514 7.818
H10 4.667 -1.189 0.569 -0.135 0.719 0.938
H11 5.027 -0.044 1.928 0.431 1.103 1.117
H12 2.632 0.788 1.755 0.136 -1.555 -1.394
H13 2.398 -1.368 -0.469 1.380 -2.291 -1.776
H14 0.490 0.575 0.676 0.419 -2.437 -1.246
H15 0.258 -1.658 -1.534 -0.429 1.008 -0.220
H16 -2.066 -1.252 -1.995 1.773 2.250 1.851
H17 -3.940 -0.274 -1.840 -0.092 -1.201 -1.386
H18 -4.434 1.130 -0.648 1.990 -1.626 -1.394
H19 -2.790 1.875 0.973 1.302 -1.185 -1.392
H20 -1.140 1.756 0.255 1.925 2.030 -0.193
H21 -1.639 0.733 1.368 1.544 -2.370 3.577